A distorted molecule, calculated forces (eV/Å, ±0.009) and positions (Å). Atoms in the order of the SMILES, hydrogens last

NC[C@H]1CC[C@@H]([SiH3])C1:

Energy above the relaxed shape: 1.27 eV

N1: force (2.22, 1.07, 1.24); at (-2.67, -0.03, -1.80)
C2: force (0.80, 0.12, -2.64); at (-2.28, 0.44, -0.41)
C3: force (-2.34, -2.37, 0.65); at (-0.75, 0.71, -0.39)
C4: force (0.44, 3.75, 3.01); at (-0.35, 1.14, 0.95)
C5: force (0.17, -2.61, 2.16); at (1.18, 0.93, 1.07)
C6: force (-3.01, 2.39, -2.26); at (1.54, -0.14, 0.00)
Si7: force (2.31, -2.14, 0.83); at (2.57, -1.49, 0.50)
C8: force (3.41, 2.17, -3.90); at (0.03, -0.60, -0.50)
H9: force (-2.89, -0.04, -0.05); at (-3.62, -0.19, -1.79)
H10: force (0.80, -0.65, -0.03); at (-2.32, -0.94, -1.97)
H11: force (-0.15, -1.23, 1.07); at (-2.54, -0.24, 0.34)
H12: force (-0.11, 0.81, 0.02); at (-2.86, 1.31, -0.22)
H13: force (0.62, 0.42, -0.81); at (-0.55, 1.44, -1.13)
H14: force (0.23, 0.10, -1.08); at (-0.86, 0.63, 1.81)
H15: force (0.50, -2.20, -0.26); at (-0.61, 2.29, 1.12)
H16: force (0.64, 1.34, -0.68); at (1.77, 1.79, 1.06)
H17: force (-0.99, 0.64, -1.18); at (1.50, 0.48, 2.09)
H18: force (-0.18, -0.70, 0.90); at (1.95, 0.40, -0.91)
H19: force (-0.81, -0.25, -0.37); at (3.93, -1.00, 1.02)
H20: force (0.01, 0.33, -0.35); at (1.97, -2.28, 1.63)
H21: force (-0.16, 0.54, 0.47); at (2.83, -2.48, -0.63)
H22: force (-0.39, 0.19, 1.89); at (0.14, -0.93, -1.61)
H23: force (-1.10, -1.70, 1.38); at (-0.33, -1.36, 0.09)